Heats of reaction, computed (isolated molecules, 298.15 K, machine-learned potential, ±0.7 kcal/mol):

| reaction | reaction enthalpy (kcal/mol) | Gibbs energy of reaction (kcal/mol) |
| --- | --- | --- |
| O=C1CC([N+](=O)[O-])CN1CO + chlorine (ClCl) -> O=C1CC([N+](=O)[O-])C(Cl)N1CO + hydrogen chloride (Cl) | -28.7 | -27.9 |
| O=C1CC([N+](=O)[O-])CN1CO -> O=CN1CC([N+](=O)[O-])CC1=O + hydrogen ([H][H]) | 10.0 | 1.6 |